# Conformers of C[C@H]1CC[C@@](C)(B(O)O)N1 (calculated, gas phase, atoms numbered as in the SMILES, hydrogens last, machine-learned potential, ±0.004 eV)

| conformer | shape | ΔE (eV) |
| --- | --- | --- |
| 1 | C4-C5-B7-O8 -64°; C5-B7-O8-H22 -180°; C5-B7-O9-H23 0°; hydrogen bond O9-H···N10 2.04 Å | 0.000 |
| 2 | C4-C5-B7-O8 -40°; C5-B7-O8-H22 -177°; C5-B7-O9-H23 1° | 0.143 |
| 3 | C4-C5-B7-O8 100°; C5-B7-O8-H22 4°; C5-B7-O9-H23 -2°; hydrogen bond O8-H···N10 2.09 Å | 0.165 |
| 4 | C4-C5-B7-O8 -108°; C5-B7-O8-H22 -4°; C5-B7-O9-H23 -180° | 0.189 |
| 5 | C4-C5-B7-O8 93°; C5-B7-O8-H22 -178°; C5-B7-O9-H23 177°; hydrogen bond N10-H···O8 2.25 Å | 0.301 |